Reaction thermochemistry, calculated (gas phase, 298.15 K, ±3 kJ/mol)

reaction	type	heat of reaction (kJ/mol)
CS(=O)(=O)C1CCN(N)C(=O)C1 + ClCl → CS(=O)(=O)C1(Cl)CCN(N)C(=O)C1 + Cl	chlorination of a saturated carbon	-118
CS(=O)(=O)C1CCN(N)C(=O)C1 + ClCl → NN1CCC(S(=O)(=O)CCl)CC1=O + Cl	chlorination of a saturated carbon	-93